Calculated geometry and vibrations (isolated molecules, Å, at the energy minimum)

**O=CCC(=O)OC(=O)CF, C5H5FO4**

15
C5H5FO4
H -1.64 1.69 -1.61
H 0.43 0.97 -2.77
C 1.16 -1.49 1.48
O 1.13 0.86 0.94
C -0.86 1.23 -1.00
F 2.47 -1.32 1.82
C 0.56 -0.17 1.07
O -2.74 0.45 0.24
H 0.60 -1.89 2.33
C -1.55 0.46 0.09
C 0.05 0.43 -1.89
H 1.07 -2.17 0.64
O 0.37 -0.72 -1.70
O -0.79 -0.35 0.91
H -0.26 2.04 -0.56

Harmonic vibrations (cm^-1): 53, 69, 85, 108, 122, 178, 220, 303, 343, 406, 528, 532, 552, 705, 760, 783, 850, 946, 960, 1037, 1055, 1137, 1161, 1197, 1264, 1279, 1347, 1420, 1430, 1438, 1485, 1784, 1844, 1861, 2968, 3071, 3073, 3125, 3129
Zero-point energy: 2.765 eV
Entropy at 298.15 K (vibrations below 60 cm^-1 counted as 60): 420.6 J/(mol K)
Rotational constants (GHz): 2.153, 0.963, 0.805

**CC(=O)O[C@@H](CN)B(O)O, C4H10BNO4**

20
C4H10BNO4
O 0.97 1.27 2.60
O -1.49 0.07 -1.78
H 1.02 0.29 -3.48
H 1.04 -1.39 -2.96
N -1.34 -0.32 2.30
H -0.34 -0.76 -3.91
C 0.39 -0.53 -3.15
O 2.31 1.47 0.69
O 0.56 -0.03 -0.86
C -0.64 -0.82 1.11
H -0.80 1.10 0.20
C -0.31 -0.14 -1.88
H -1.29 -1.35 0.42
H 2.32 1.23 -0.23
C -0.01 0.38 0.41
H 0.14 -1.51 1.44
H -1.61 -1.09 2.90
H -2.19 0.15 2.02
B 1.15 1.07 1.27
H 0.13 0.88 2.87

Harmonic vibrations (cm^-1): 55, 75, 80, 95, 120, 180, 212, 279, 297, 328, 360, 394, 481, 537, 600, 614, 639, 667, 783, 846, 900, 936, 980, 1015, 1033, 1058, 1072, 1075, 1087, 1155, 1188, 1266, 1298, 1326, 1370, 1409, 1411, 1433, 1481, 1486, 1489, 1525, 1658, 1800, 3035, 3038, 3066, 3092, 3141, 3182, 3506, 3593, 3607, 3868
Zero-point energy: 4.415 eV
Entropy at 298.15 K (vibrations below 60 cm^-1 counted as 60): 439.6 J/(mol K)
Rotational constants (GHz): 1.902, 0.895, 0.656

**C[C@@H](c1cccnc1)N(C)c1ccccc1S, C14H16N2S**

33
C14H16N2S
C -0.03 -1.17 -1.03
H -1.20 3.86 1.46
C 0.53 -1.66 -2.37
N -0.62 0.16 -1.18
C -1.32 2.79 1.36
C -1.58 0.04 1.10
C 1.08 -1.14 -0.01
H 0.20 2.11 -1.82
H -2.50 -0.53 -1.91
H -2.40 0.08 3.08
H -2.17 2.54 3.31
H 1.07 -2.59 -2.22
C -1.99 0.67 2.28
S -0.22 3.16 -1.09
H -2.16 1.19 -2.15
H 1.22 -0.92 -2.78
H 0.48 -2.98 0.92
H -1.68 -1.03 1.01
C 3.08 -1.27 1.83
C 1.21 -2.17 0.91
C -1.04 0.77 0.05
N 2.19 -2.26 1.82
C -1.72 0.20 -2.15
H 1.95 0.72 -0.66
H -0.78 -1.90 -0.70
H 3.87 -1.35 2.58
C 3.05 -0.19 0.96
C 2.03 -0.12 0.03
H 3.80 0.59 1.03
H -0.26 -1.84 -3.10
C -0.90 2.16 0.19
H -1.34 0.00 -3.16
C -1.86 2.05 2.40

Harmonic vibrations (cm^-1): 30, 42, 43, 92, 117, 145, 167, 192, 213, 227, 258, 276, 313, 356, 373, 388, 401, 406, 423, 466, 516, 554, 582, 604, 623, 653, 693, 728, 745, 774, 775, 808, 822, 870, 885, 929, 944, 955, 972, 992, 1006, 1028, 1042, 1056, 1062, 1070, 1093, 1110, 1130, 1145, 1154, 1159, 1178, 1204, 1217, 1246, 1273, 1295, 1307, 1308, 1352, 1367, 1386, 1407, 1456, 1461, 1475, 1494, 1498, 1507, 1515, 1518, 1523, 1616, 1622, 1636, 1640, 2662, 2940, 2977, 3043, 3098, 3125, 3130, 3142, 3144, 3174, 3181, 3186, 3188, 3198, 3207, 3210
Zero-point energy: 7.347 eV
Entropy at 298.15 K (vibrations below 60 cm^-1 counted as 60): 522.1 J/(mol K)
Rotational constants (GHz): 0.583, 0.355, 0.310

**O=C(/C=C/C1CC1)CO, C7H10O2**

19
C7H10O2
H 1.20 2.71 1.19
H 0.57 -1.13 -1.12
O -1.36 -1.44 1.55
C 0.04 0.54 0.07
C 0.12 2.97 -0.72
H -0.83 3.10 -0.23
H -0.53 0.84 0.94
C 1.33 2.74 0.12
C 0.74 1.59 -0.67
H 0.24 3.52 -1.64
H -1.01 -3.25 -0.90
C -0.64 -3.18 0.13
H 2.27 3.13 -0.22
C 0.03 -0.76 -0.26
H 0.41 -3.49 0.11
O -1.39 -4.00 0.98
C -0.71 -1.74 0.56
H 1.29 1.27 -1.54
H -1.76 -3.40 1.64

Harmonic vibrations (cm^-1): 44, 96, 99, 128, 180, 250, 315, 362, 392, 453, 484, 561, 719, 782, 822, 836, 865, 920, 943, 967, 1002, 1026, 1055, 1084, 1096, 1131, 1158, 1207, 1214, 1230, 1255, 1286, 1314, 1337, 1418, 1466, 1476, 1494, 1514, 1682, 1746, 3004, 3034, 3144, 3151, 3155, 3168, 3179, 3239, 3252, 3702
Zero-point energy: 4.304 eV
Entropy at 298.15 K (vibrations below 60 cm^-1 counted as 60): 401.5 J/(mol K)
Rotational constants (GHz): 6.407, 0.589, 0.565

**O=C(/C=C\C1CC1)CO, C7H10O2**

19
C7H10O2
C -1.03 2.52 0.92
C 0.20 -1.38 -0.90
O -0.99 -1.49 -0.66
H 2.10 -0.35 -0.78
C 0.87 -2.46 -1.73
H -0.88 -3.18 -1.71
C -0.64 1.06 0.83
O -0.04 -3.46 -2.10
C 1.06 -0.28 -0.46
H -1.50 1.49 2.83
H -0.32 3.25 0.56
H 1.31 -1.99 -2.62
H 1.45 1.50 0.53
C -0.70 1.78 2.17
H 1.69 -2.88 -1.15
H -1.42 0.35 0.61
C 0.69 0.77 0.29
H 0.24 1.99 2.65
H -2.07 2.76 0.72

Harmonic vibrations (cm^-1): 38, 68, 121, 125, 228, 254, 294, 373, 410, 470, 547, 594, 732, 768, 780, 839, 851, 908, 937, 957, 1006, 1024, 1052, 1081, 1095, 1149, 1163, 1177, 1209, 1216, 1256, 1292, 1313, 1348, 1453, 1476, 1484, 1495, 1512, 1669, 1740, 3004, 3034, 3127, 3149, 3153, 3173, 3237, 3238, 3253, 3701
Zero-point energy: 4.313 eV
Entropy at 298.15 K (vibrations below 60 cm^-1 counted as 60): 399.7 J/(mol K)
Rotational constants (GHz): 5.178, 0.701, 0.651